**Acidities (computed, isolated molecules, 298.15 K, machine-learned potential, ±2 kJ/mol)**

**N#Cc1csc(CO)n1**

ion formed	atom	deprotonation enthalpy (kJ/mol)
N#Cc1csc(C[O-])n1	O	1463.3

**N#Cc1csc(N)n1**

ion formed	atom	deprotonation enthalpy (kJ/mol)
N#Cc1csc([NH-])n1	N	1423.0